**Conformers (calculated, isolated molecules, atoms numbered as in the SMILES, hydrogens last, ±0.4 kJ/mol)**

CS(=O)(=O)[C@@]12CNCN[C@@H]1N[C@@H](C[C@](O)(C#N)C(F)F)C2

conformer	shape	energy above the lowest (kJ/mol)
1	C1-S2-C5-C6 -65°; N11-C12-C13-C14 -57°; C12-C13-C14-O15 64°; C13-C14-O15-H36 -42°; C13-C14-C18-F19 177°; hydrogen bond O15-H···N11 1.83 Å	0.0
2	C1-S2-C5-C6 71°; N11-C12-C13-C14 -67°; C12-C13-C14-O15 59°; C13-C14-O15-H36 -41°; C13-C14-C18-F19 62°; hydrogen bond O15-H···N11 1.93 Å	5.9
3	C1-S2-C5-C6 -59°; N11-C12-C13-C14 -45°; C12-C13-C14-O15 74°; C13-C14-O15-H36 -37°; C13-C14-C18-F19 178°; hydrogen bond O15-H···N11 1.95 Å	13.1
4	C1-S2-C5-C6 62°; N11-C12-C13-C14 56°; C12-C13-C14-O15 -178°; C13-C14-O15-H36 170°; C13-C14-C18-F19 -51°; S2 on C5 equatorial; C21 on C5 axial; N11 on C10 equatorial	13.6
5	C1-S2-C5-C6 -172°; N11-C12-C13-C14 -80°; C12-C13-C14-O15 58°; C13-C14-O15-H36 180°; C13-C14-C18-F19 -177°; hydrogen bond N7-H···O4 2.25 Å	13.9

CS(=O)(=O)[C@@]12CNCN[C@H]1N[C@@H](C[C@@](O)(C#N)C(F)F)C2

conformer	shape	energy above the lowest (kJ/mol)
1	C1-S2-C5-C6 -120°; N11-C12-C13-C14 170°; C12-C13-C14-O15 -80°; C13-C14-O15-H36 -11°; C13-C14-C18-F19 -64°; S2 on C5 axial; C21 on C5 equatorial; N11 on C10 equatorial; hydrogen bond N7-H···O4 2.25 Å; hydrogen bond O15-H···O3 1.86 Å	0.0
2	C1-S2-C5-C6 -112°; N11-C12-C13-C14 -79°; C12-C13-C14-O15 47°; C13-C14-O15-H36 176°; C13-C14-C18-F19 -64°; S2 on C5 axial; C21 on C5 equatorial; N11 on C10 equatorial	18.2
3	C1-S2-C5-C6 -56°; N11-C12-C13-C14 -71°; C12-C13-C14-O15 -176°; C13-C14-O15-H36 -70°; C13-C14-C18-F19 177°; S2 on C5 axial; C21 on C5 equatorial; N11 on C10 equatorial; hydrogen bond N11-H···O3 2.15 Å	21.1
4	C1-S2-C5-C6 -113°; N11-C12-C13-C14 -83°; C12-C13-C14-O15 179°; C13-C14-O15-H36 39°; C13-C14-C18-F19 171°; S2 on C5 axial; C21 on C5 equatorial; N11 on C10 equatorial	22.7
5	C1-S2-C5-C6 -127°; N11-C12-C13-C14 54°; C12-C13-C14-O15 -175°; C13-C14-O15-H36 -170°; C13-C14-C18-F19 49°; S2 on C5 axial; C21 on C5 equatorial; N11 on C10 equatorial; hydrogen bond N7-H···O3 2.12 Å	25.8

CS(=O)(=O)[C@@]12CNCN[C@H]1N[C@@H](C[C@](O)(C#N)C(F)F)C2

conformer	shape	energy above the lowest (kJ/mol)
1	C1-S2-C5-C6 -130°; N11-C12-C13-C14 -46°; C12-C13-C14-O15 72°; C13-C14-O15-H36 -42°; C13-C14-C18-F19 65°; S2 on C5 axial; C21 on C5 equatorial; N11 on C10 equatorial; hydrogen bond N7-H···O3 2.11 Å; hydrogen bond O15-H···N11 1.90 Å	0.0
2	C1-S2-C5-C6 -100°; N11-C12-C13-C14 -18°; C12-C13-C14-O15 77°; C13-C14-O15-H36 -1°; C13-C14-C18-F19 -53°; S2 on C5 axial; C21 on C5 equatorial; N11 on C10 equatorial; hydrogen bond O15-H···O4 1.85 Å	7.9
3	C1-S2-C5-C6 -114°; N11-C12-C13-C14 -80°; C12-C13-C14-O15 55°; C13-C14-O15-H36 173°; C13-C14-C18-F19 -58°; S2 on C5 axial; C21 on C5 equatorial; N11 on C10 equatorial	13.3
4	C1-S2-C5-C6 74°; N11-C12-C13-C14 -40°; C12-C13-C14-O15 76°; C13-C14-O15-H36 -36°; C13-C14-C18-F19 177°; S2 on C5 axial; C21 on C5 equatorial; N11 on C10 equatorial; hydrogen bond N7-H···O3 2.09 Å; hydrogen bond O15-H···N11 2.02 Å	17.0
5	C1-S2-C5-C6 64°; N11-C12-C13-C14 52°; C12-C13-C14-O15 -52°; C13-C14-O15-H36 46°; C13-C14-C18-F19 160°; S2 on C5 axial; C21 on C5 equatorial; N11 on C10 equatorial; hydrogen bond N7-H···O3 2.20 Å; hydrogen bond O15-H···N11 2.03 Å	18.4